Reaction energies (computed, gas phase, 298.15 K, ±0.03 eV):

reaction	reaction enthalpy (eV)	Gibbs energy of reaction (eV)
CN(C)CC(N)N=O + C (methane) = CCN(C)C + NCN=O	0.264	0.151
C=NOC(=O)CC1CC1 + C (methane) = C=NOC(C)=O + CC1CC1 (methylcyclopropane)	0.094	0.009
N#Cc1nnon1 + O (water) = NC(=O)c1nnon1	-1.068	-0.586
CC(=O)CN=CCO + ClCl (chlorine) = CC(=O)C(Cl)N=CCO + Cl (hydrogen chloride)	-1.254	-1.234
O=C=CC=C[SiH3] + C=CC=C (1,3-butadiene) = O=C=CC1CC=CCC1[SiH3]	-1.434	-0.791
C=Cc1nc(C)co1 + C (methane) = C=C (ethylene) + Cc1coc(C)n1	0.268	0.209
C=COC(=O)CC(C)=O + Br (hydrogen bromide) = CC(=O)CC(=O)OCCBr	-0.729	-0.253
NCC=CON=O + Cl (hydrogen chloride) = NCCC(Cl)ON=O	-0.650	-0.194